**Bond strengths of C=CCC(=O)OCCN (calculated, isolated molecules, 298.15 K, machine-learned potential, ±2 kJ/mol)**

bond	radicals formed	bond dissociation enthalpy (kJ/mol)
C-C	[CH]=C + [CH2]C(=O)OCCN	403
C-C	[CH2]C=C + NCCO[C]=O	327
C-O	C=CC[C]=O + NCC[O]	417
C-O	C=CCC([O])=O + [CH2]CN	379
C-C	[CH2]OC(=O)CC=C + [CH2]N	347
C-N	[CH2]COC(=O)CC=C + [NH2]	364
C-H	[CH]=CCC(=O)OCCN + [H]	465
C-H	C=[C]CC(=O)OCCN + [H]	457
C-H	C=C[CH]C(=O)OCCN + [H]	341
C-H	C=CCC(=O)O[CH]CN + [H]	413
C-H	C=CCC(=O)OC[CH]N + [H]	375
N-H	C=CCC(=O)OCC[NH] + [H]	421